**Bond strengths (calculated, isolated molecules, 298.15 K, from a machine-learned potential, ±1.9 kJ/mol)**

COc1cc(F)c[nH]1

bond: radicals formed | bond dissociation enthalpy (kJ/mol)
C-F: COc1c[c]c[nH]1 + fluorine atom ([F]) | 535
C-H: COc1[c]c(F)c[nH]1 + hydrogen atom ([H]) | 510
C-H: COc1cc(F)[c][nH]1 + hydrogen atom ([H]) | 490
C-O: methoxy radical (C[O]) + Fc1c[c][nH]c1 | 449
C-H: [CH2]Oc1cc(F)c[nH]1 + hydrogen atom ([H]) | 412
N-H: COC1=CC(F)=C[N]1 + hydrogen atom ([H]) | 333
C-O: methyl radical ([CH3]) + [O]c1cc(F)c[nH]1 | 194

COc1cc(O)ns1

C-H: COc1[c]c(O)ns1 + hydrogen atom ([H]) | 494
C-O: COc1c[c]ns1 + hydroxyl radical ([OH]) | 478
C-O: methoxy radical (C[O]) + Oc1c[c]sn1 | 434
C-H: [CH2]Oc1cc(O)ns1 + hydrogen atom ([H]) | 415
O-H: COc1cc([O])ns1 + hydrogen atom ([H]) | 374
C-O: methyl radical ([CH3]) + [O]c1cc(O)ns1 | 246

COc1cc[nH]c1

C-H: COc1[c]c[nH]c1 + hydrogen atom ([H]) | 504
C-H: COc1c[c][nH]c1 + hydrogen atom ([H]) | 500
C-H: COc1[c][nH]cc1 + hydrogen atom ([H]) | 493
C-O: methoxy radical (C[O]) + [c]1cc[nH]c1 | 435
C-H: [CH2]Oc1cc[nH]c1 + hydrogen atom ([H]) | 407
N-H: COC1=C[N]C=C1 + hydrogen atom ([H]) | 367
C-O: methyl radical ([CH3]) + [O]c1cc[nH]c1 | 242